# Computed bond lengths and angles (isolated molecules, atoms numbered as in the SMILES, hydrogens last)

## Cc1cc2ccc(C(N)=O)cc2o1

bond	length (Å)
C1-C2	1.480
C2:C3	1.354
C3:C4	1.439
C4:C5	1.396
C5:C6	1.386
C6:C7	1.406
C7-C8	1.494
C8-N9	1.368
C8=O10	1.217
C7:C11	1.393
C11:C12	1.379
C12:O13	1.364
O13:C2	1.372
C12:C4	1.399

angle	value (degrees)
C1-C2-C3	132.8
C1-C2-O13	115.5
C3-C2-O13	111.7
C2-C3-C4	106.3
C3-C4-C5	135.9
C3-C4-C12	105.3
C5-C4-C12	118.8
C4-C5-C6	118.4
C5-C6-C7	121.5
C6-C7-C8	122.6
C6-C7-C11	120.8
C8-C7-C11	116.6
C7-C8-N9	116.3
C7-C8-O10	122.0

## COC(=O)[C@H]1C=C(OC)C1

bond	length (Å)
C1-O2	1.431
O2-C3	1.345
C3=O4	1.205
C3-C5	1.503
C5-C6	1.527
C6=C7	1.344
C7-O8	1.334
O8-C9	1.422
C7-C10	1.500
C10-C5	1.559

angle	value (degrees)
C1-O2-C3	114.4
O2-C3-O4	123.2
O2-C3-C5	110.6
O4-C3-C5	126.1
C3-C5-C6	113.7
C3-C5-C10	115.0
C6-C5-C10	87.0
C5-C6-C7	91.7
C6-C7-O8	136.3
C6-C7-C10	96.5
O8-C7-C10	127.2
C7-O8-C9	112.9
C7-C10-C5	84.9